## Calculated proton affinities (gas phase, 298.15 K, ±0.5 kcal/mol)

### CC(=O)C(C)(C)CCl

ion formed: atom, proton affinity (kcal/mol)
CC(=[OH+])C(C)(C)CCl: O, 201.0

### C1CNCCC2CC2C1

C1C[NH2+]CCC2CC2C1: N, 231.8

### NCC(CO)C(F)(F)F

[NH3+]CC(CO)C(F)(F)F: N, 220.5

### CSCC(=O)C=CCF

CSCC(=[OH+])C=CCF: O, 202.5
C[SH+]CC(=O)C=CCF: S, 202.0